Calculated enthalpies of isomers (isolated molecules, 298.15 K):

C6H9F (±0.7 kJ/mol):

isomer        enthalpy above the lowest of these (kJ/mol)
F/C=C/CC1CC1  1
F/C=C\CC1CC1  0

C9H13NO (±0.9 kJ/mol):

isomer                   enthalpy above the lowest of these (kJ/mol)
NC(=O)/C(=C\C1CC1)C1CC1  4
NC(=O)/C(=C/C1CC1)C1CC1  0

C8H13F2NO (±2 kJ/mol):

isomer                           enthalpy above the lowest of these (kJ/mol)
C=C(CO/C=C/C(F)F)N(C)C           258
C=C[C@@H](OC/C=C/CN)C(F)F        249
C=C[C@@H](N/C=C\CCO)C(F)F        210
O/N=C/[C@@H]1CCCC[C@H]1C(F)F     189
O=CN(CC(F)F)CC1CCC1              136
CN(C)[C@@H]1CC[C@@H](C(F)F)C1=O  120
O=C(CC(F)F)NCC1CCC1              97
CC(=O)N[C@@H]1CC[C@H](C(F)F)C1   0

C7H9ClOS2 (±2 kJ/mol):

isomer                        enthalpy above the lowest of these (kJ/mol)
C[S@@](=O)[C@@H](Cl)Cc1cccs1  34
CSc1cc(CCO)sc1Cl              0